Proton affinities of C#CC(C)CN(C)C, calculated (gas phase, 298.15 K, ±1.9 kJ/mol)

| ion formed | atom | proton affinity (kJ/mol) |
| --- | --- | --- |
| C#CC(C)C[NH+](C)C | N | 973.0 |